A distorted molecule, calculated positions (bohr) and forces (hartree/bohr, ±0.00018). Atoms in the order of the SMILES, hydrogens last

**C=C(/C=C/CCO)c1ccc(Cl)cc1**

Energy above the relaxed shape: 0.0155 hartree

atom x y z Fx Fy Fz
C1 -0.809 5.336 0.611 0.0215 -0.0349 -0.0058
C2 -0.493 2.829 0.019 0.0243 0.0202 -0.0077
C3 -2.626 1.137 -0.157 -0.0254 0.0274 0.0095
C4 -2.666 -1.339 -0.391 0.0302 -0.0284 -0.0084
C5 -4.925 -2.983 -0.362 -0.0173 0.0249 0.0178
C6 -5.170 -4.337 2.172 -0.0074 0.0157 0.0034
O7 -5.542 -2.556 4.209 -0.0057 -0.0228 -0.0128
C8 2.111 1.791 -0.608 -0.0132 0.0146 0.0327
C9 4.087 2.077 1.133 -0.0149 0.0252 0.0269
C10 6.488 1.275 0.579 0.0111 -0.0206 -0.0156
C11 7.020 0.000 -1.712 -0.0525 0.0186 0.0063
Cl12 9.920 -1.065 -2.366 0.0247 -0.0084 -0.0051
C13 5.008 -0.331 -3.443 0.0146 0.0094 0.0323
C14 2.604 0.517 -2.806 0.0185 0.0030 -0.0056
H15 -2.606 6.073 1.093 -0.0149 0.0048 0.0021
H16 0.808 6.582 0.713 -0.0009 -0.0005 -0.0010
H17 -4.440 2.088 0.055 -0.0005 -0.0004 -0.0009
H18 -0.827 -2.300 -0.581 -0.0089 0.0020 0.0020
H19 -6.628 -1.803 -0.657 0.0062 -0.0075 0.0010
H20 -4.829 -4.360 -1.802 0.0012 -0.0164 -0.0190
H21 -6.837 -5.538 2.103 0.0015 -0.0009 0.0050
H22 -3.483 -5.467 2.461 0.0018 -0.0044 0.0051
H23 -4.170 -1.408 4.081 0.0091 0.0101 0.0012
H24 3.735 3.088 3.015 0.0043 -0.0176 -0.0313
H25 7.946 1.430 1.958 0.0096 0.0036 0.0063
H26 5.361 -1.197 -5.196 0.0030 -0.0104 -0.0188
H27 1.152 0.392 -4.139 -0.0200 -0.0066 -0.0196